# Binding of pairs of molecules, computed (isolated molecules, best geometry found, against the relaxed molecules far apart, from a machine-learned potential, ±0.1 kcal/mol)

{"pair": "[F-] (fluoride) with COC (dimethyl ether)", "interaction_energy_kcal_per_mol": -14.9}
{"pair": "C/C(Br)=C/CN with CCl (chloromethane)", "interaction_energy_kcal_per_mol": -3.8}
{"pair": "O[C@@H](S)CBr with CC(N)=O (acetamide)", "interaction_energy_kcal_per_mol": -12.4}